Conformers of CN/C=C/C(=O)n1ccnn1 (computed, isolated molecules, atoms numbered as in the SMILES, hydrogens last, from a machine-learned potential, ±0.004 eV):

| conformer | shape | relative energy (eV) |
| --- | --- | --- |
| 1 | C1-N2-C3-C4 0°; C3-C4-C5-O6 -1°; C4-C5-N7-C8 -179° | 0.000 |
| 2 | C1-N2-C3-C4 172°; C3-C4-C5-O6 0°; C4-C5-N7-C8 -180° | 0.092 |
| 3 | C1-N2-C3-C4 0°; C3-C4-C5-O6 -180°; C4-C5-N7-C8 -180° | 0.124 |
| 4 | C1-N2-C3-C4 -173°; C3-C4-C5-O6 180°; C4-C5-N7-C8 180° | 0.203 |